## Vibrations (calculated, gas phase, harmonic)

### COCNCBr, C3H8BrNO

Frequencies (harmonic, cm-1): 47, 95, 147, 180, 244, 369, 435, 546, 572, 683, 916, 944, 998, 1104, 1176, 1183, 1186, 1215, 1272, 1280, 1346, 1430, 1474, 1485, 1498, 1516, 1522, 1525, 3011, 3018, 3080, 3086, 3133, 3152, 3214, 3590
Zero-point energy: 73.9 kcal/mol
Entropy at 298.15 K (vibrations below 60 cm^-1 counted as 60): 370.0 J/(mol K)
Rotational constants (GHz): 7.534, 0.837, 0.816

### N#Cc1cc(NC(=O)[C@@H]2CCc3[nH]ccc32)ccc1S(N)(=O)=O, C15H14N4O3S

Frequencies (harmonic, cm-1): 14, 25, 40, 43, 64, 84, 104, 115, 118, 144, 190, 197, 221, 226, 233, 268, 316, 324, 362, 375, 390, 401, 434, 462, 475, 490, 496, 511, 528, 548, 573, 598, 627, 631, 636, 640, 685, 701, 716, 730, 735, 744, 768, 843, 861, 861, 881, 893, 900, 919, 925, 944, 988, 1008, 1020, 1053, 1071, 1082, 1084, 1091, 1146, 1161, 1165, 1185, 1196, 1210, 1235, 1258, 1268, 1272, 1285, 1314, 1330, 1341, 1347, 1375, 1414, 1422, 1448, 1492, 1497, 1508, 1520, 1534, 1564, 1584, 1617, 1627, 1646, 1753, 2282, 3034, 3073, 3086, 3092, 3132, 3186, 3217, 3248, 3256, 3272, 3544, 3564, 3668, 3684
Zero-point energy: 176.5 kcal/mol
Entropy at 298.15 K (vibrations below 60 cm^-1 counted as 60): 619.2 J/(mol K)
Rotational constants (GHz): 0.545, 0.112, 0.099

### NC(=O)c1ccc(-c2ccco2)s1, C9H7NO2S

Frequencies (harmonic, cm-1): 36, 50, 71, 92, 168, 188, 276, 307, 322, 396, 421, 469, 504, 535, 585, 602, 641, 680, 703, 746, 751, 771, 814, 825, 880, 896, 901, 904, 1004, 1038, 1061, 1095, 1106, 1131, 1191, 1236, 1267, 1300, 1352, 1390, 1425, 1481, 1537, 1568, 1628, 1644, 1744, 3208, 3234, 3257, 3270, 3295, 3602, 3735
Zero-point energy: 90.5 kcal/mol
Entropy at 298.15 K (vibrations below 60 cm^-1 counted as 60): 447.0 J/(mol K)
Rotational constants (GHz): 2.565, 0.355, 0.312

### CCC(=O)/C=C/COC(C)=O, C8H12O3

Frequencies (harmonic, cm-1): 29, 44, 58, 66, 68, 137, 165, 171, 216, 221, 246, 285, 398, 428, 536, 561, 606, 645, 687, 757, 835, 883, 938, 970, 995, 1017, 1022, 1044, 1066, 1074, 1093, 1127, 1152, 1271, 1283, 1284, 1298, 1325, 1394, 1402, 1423, 1425, 1462, 1482, 1488, 1497, 1501, 1508, 1697, 1759, 1807, 3025, 3048, 3056, 3059, 3067, 3085, 3134, 3138, 3142, 3165, 3183, 3195
Zero-point energy: 118.9 kcal/mol
Entropy at 298.15 K (vibrations below 60 cm^-1 counted as 60): 480.5 J/(mol K)
Rotational constants (GHz): 3.029, 0.375, 0.336

### NC(=O)[C@@H]1C[C@@H]1/C=C/c1ccccc1, C12H13NO

Frequencies (harmonic, cm-1): 19, 38, 65, 78, 109, 178, 225, 271, 281, 290, 317, 383, 408, 440, 494, 523, 572, 601, 627, 629, 702, 741, 763, 801, 820, 852, 856, 867, 894, 928, 936, 986, 995, 1006, 1013, 1019, 1050, 1077, 1081, 1100, 1124, 1129, 1172, 1182, 1202, 1221, 1246, 1287, 1296, 1324, 1337, 1362, 1418, 1452, 1484, 1493, 1533, 1626, 1629, 1650, 1703, 1757, 3132, 3148, 3159, 3170, 3176, 3180, 3186, 3191, 3199, 3208, 3248, 3605, 3742
Zero-point energy: 140.1 kcal/mol
Entropy at 298.15 K (vibrations below 60 cm^-1 counted as 60): 475.4 J/(mol K)
Rotational constants (GHz): 1.578, 0.297, 0.272